Isomers, calculated (gas phase, 298.15 K):

C13H18O2 (±0.2 kcal/mol):

isomer: enthalpy above the lowest of these (kcal/mol)
CC(C)(C)C/C(O)=C/Oc1ccccc1: 0.0
CC(C)(C)C/C(O)=C\Oc1ccccc1: 3.4

C5H8F3NO (±0.2 kcal/mol):

CC[C@H]1N[C@H]1OC(F)(F)F: 0.0
CC[C@H]1N[C@@H]1OC(F)(F)F: 0.3

C15H18N2O2S (±0.9 kcal/mol):

O=S(=O)(Nc1ccc2cccnc2c1)C1CCCCC1: 0.0
O=S(=O)(Nc1ccccc1)[C@H]1CCc2cc[nH]c2CC1: 10.9
OC[C@H]1CC[C@H](OCc2ccccn2)Nc2ccsc21: 24.5
C[C@H](NS(=O)(=O)c1nccc2ccccc12)C1CCC1: 29.6

C4H6N4O (±0.19 kcal/mol):

CC(=O)N/C=C\N=[N+]=[N-]: 0.0
CC(=O)N/C=C/N=[N+]=[N-]: 3.8

C4H10FNOS (±0.18 kcal/mol):

C[S@](=O)[C@H](F)CCN: 0.0
C[S@](=O)[C@@H](F)CCN: 0.5

C12H12O4 (±0.7 kcal/mol):

COC(=O)c1cccc(/C=C\OC(C)=O)c1: 0.0
COC(=O)/C(O)=C/C(=O)Cc1ccccc1: 4.7
COC(=O)C(=O)CCC(=O)c1ccccc1: 5.5
O=C(O)C/C=C/C(=O)COc1ccccc1: 14.8

C9H14O2 (±0.2 kcal/mol):

COCC1=CCC[C@H]1[C@H]1CO1: 0.0
COCC1=CCC[C@H]1[C@@H]1CO1: 0.1

C6H12NO4PS (±0.6 kcal/mol):

CP(C)/C=N\OC(=O)CS(C)(=O)=O: 0.0
CP(C)CC(=O)O/N=C/S(C)(=O)=O: 4.2